Calculated enthalpies of isomers (isolated molecules, 298.15 K)

**C14H15ClFN5O3 (±0.015 eV)**

isomer	enthalpy above the lowest of these (eV)
NN[C@@H]1O[C@@H](C(=O)Nc2cccc(O)c2)[C@@H]1[C@H](F)n1cc(Cl)cn1	0.108
NN[C@@H]1O[C@@H](C(=O)Nc2cccc(O)c2)[C@@H]1[C@@H](F)n1cc(Cl)cn1	0.000
NN[C@@H]1O[C@@H](C(=O)Nc2cccc(O)c2)[C@H]1[C@@H](F)n1cc(Cl)cn1	0.004
NN[C@@H]1O[C@H](C(=O)Nc2cccc(O)c2)[C@@H]1[C@H](F)n1cc(Cl)cn1	0.064

**C9H12NO6P (±0.03 eV)**

isomer	enthalpy above the lowest of these (eV)
COP(=O)(OC)Oc1cccc(C[N+](=O)[O-])c1	2.809
COP(=O)(OC)OCc1ccc([N+](=O)[O-])cc1	2.833
COP(=O)(OC)Oc1ncccc1OC(C)=O	0.000

**C11H25BNO2P (±0.011 eV)**

isomer	enthalpy above the lowest of these (eV)
CP(C)[C@@H]1CC[C@H](B(O)O)CC[C@H](CN)C1	0.108
CP(C)[C@@H]1CC[C@H](B(O)O)CC[C@@H](CN)C1	0.005
CP(C)[C@@H]1CC[C@@H](B(O)O)CC[C@@H](CN)C1	0.052
CP(C)[C@@H]1CC[C@@H](B(O)O)CC[C@H](CN)C1	0.000

**C7H11NO (±0.008 eV)**

isomer	enthalpy above the lowest of these (eV)
NC[C@H]1C=C[C@H](O)C=C1	0.007
NC[C@H]1C=C[C@@H](O)C=C1	0.000

**C4H7ClO3S (±0.018 eV)**

isomer	enthalpy above the lowest of these (eV)
C[S@@](=O)CC(=O)OCCl	0.398
C[S@@](=O)C[C@H](Cl)C(=O)O	0.000

**C10H15N5O2 (±0.012 eV)**

isomer	enthalpy above the lowest of these (eV)
CN(C)[C@@H]1C[C@H](C(=O)Nc2cncnn2)CO1	0.000
CN(C)[C@@H]1C[C@@H](C(=O)Nc2cncnn2)CO1	0.096

**C8H9ClO2 (±0.02 eV)**

isomer	enthalpy above the lowest of these (eV)
OCc1cc(Cl)cc(CO)c1	0.079
COc1cc(Cl)oc1C1CC1	2.029
COc1ccc(CO)cc1Cl	0.428
CCOc1cccc(O)c1Cl	0.000
COCOc1cccc(Cl)c1	0.489

**C7H10BNO4 (±0.01 eV)**

isomer	enthalpy above the lowest of these (eV)
C=CC[C@@H]1C(=O)NC(=O)[C@@H]1B(O)O	0.068
C=CC[C@@H]1C(=O)NC(=O)[C@H]1B(O)O	0.000